# Conformers, calculated (gas phase, atoms numbered as in the SMILES, hydrogens last, ±0.1 kcal/mol)

## S[C@H]1CCC[C@@H](c2ccccc2)C1

conformer: shape | relative energy (kcal/mol)
1: H14-S1-C2-C3 -63°; C5-C6-C7-C8 -118°; S1 on C2 equatorial; C7 on C6 equatorial | 0.00
2: H14-S1-C2-C3 57°; C5-C6-C7-C8 -117°; S1 on C2 equatorial; C7 on C6 equatorial | 0.22
3: H14-S1-C2-C3 64°; C5-C6-C7-C8 -110° | 6.18
4: H14-S1-C2-C3 -65°; C5-C6-C7-C8 -111° | 6.63
5: H14-S1-C2-C3 56°; C5-C6-C7-C8 -122° | 6.98

## F[C@H]1CCC=C[C@@H]1Br

conformer: shape; relative energy (kcal/mol)
1: differs in other angles; 0.00
2: differs in other angles; 1.18

## CC(C)CC(=O)Cc1ccc(C(F)(F)F)cc1

conformer: shape | relative energy (kcal/mol)
1: C1-C2-C4-C5 65°; C2-C4-C5-O6 29°; C4-C5-C7-C8 76°; C5-C7-C8-C9 67°; C10-C11-C12-F13 -152° | 0.00
2: C1-C2-C4-C5 -66°; C2-C4-C5-O6 -28°; C4-C5-C7-C8 -77°; C5-C7-C8-C9 -64°; C10-C11-C12-F13 -107° | 0.01
3: C1-C2-C4-C5 171°; C2-C4-C5-O6 -18°; C4-C5-C7-C8 -76°; C5-C7-C8-C9 118°; C10-C11-C12-F13 -31° | 0.06
4: C1-C2-C4-C5 -169°; C2-C4-C5-O6 16°; C4-C5-C7-C8 -61°; C5-C7-C8-C9 -68°; C10-C11-C12-F13 -35° | 0.66
5: C1-C2-C4-C5 -168°; C2-C4-C5-O6 16°; C4-C5-C7-C8 -61°; C5-C7-C8-C9 107°; C10-C11-C12-F13 -120° | 0.67

## C1CCN[C@H]2[C@H]3CCSC[C@H]3N[C@@H]2CC1

1: C5 on C6 equatorial; N12 on C11 axial | 0.00
2: differs in other angles | 0.34
3: differs in other angles | 0.88
4: differs in other angles | 1.75
5: differs in other angles | 3.23

## C1CCN[C@H]2[C@@H]3CCSC[C@@H]3N[C@H]2CC1

1: differs in other angles | 0.00
2: differs in other angles | 2.32
3: differs in other angles | 3.00
4: C5 on C6 equatorial; N12 on C11 axial | 4.14
5: differs in other angles | 4.18

## C=C(C)/C(O)=C/C(=O)CCc1ccccc1

1: C1-C2-C4-O5 -148°; C2-C4-O5-H22 178°; C4-C6-C7-O8 -4°; C6-C7-C9-C10 -96°; C7-C9-C10-C11 62°; hydrogen bond O5-H···O8 1.62 Å | 0.00
2: C1-C2-C4-O5 0°; C2-C4-O5-H22 -179°; C4-C6-C7-O8 -1°; C6-C7-C9-C10 -67°; C7-C9-C10-C11 -61°; hydrogen bond O5-H···O8 1.64 Å | 0.13
3: C1-C2-C4-O5 1°; C2-C4-O5-H22 -180°; C4-C6-C7-O8 -2°; C6-C7-C9-C10 -63°; C7-C9-C10-C11 -59°; hydrogen bond O5-H···O8 1.64 Å | 0.15
4: C1-C2-C4-O5 -151°; C2-C4-O5-H22 -180°; C4-C6-C7-O8 -1°; C6-C7-C9-C10 -137°; C7-C9-C10-C11 67°; hydrogen bond O5-H···O8 1.61 Å | 0.62
5: C1-C2-C4-O5 2°; C2-C4-O5-H22 179°; C4-C6-C7-O8 -1°; C6-C7-C9-C10 -26°; C7-C9-C10-C11 -54°; hydrogen bond O5-H···O8 1.63 Å | 0.66